Calculated forces (±0.9 kJ/mol/Å), one bond to hydrogen stretched or pressed. Atoms in the order of the SMILES, hydrogens last

molecule                      bond    relaxed length (Å)  length (Å)  force on H, away from its neighbour (kJ/mol/Å)  energy above the relaxed shape (kJ/mol)
N#CC[C@H]1C=CC2=CC=C[C@@H]21  C9–H18  1.080               0.993       382.3                                           15.2